## Heats of reaction (computed, gas phase, 298.15 K, ±2 kJ/mol)

reaction: type; heat of reaction (kJ/mol); ΔG (kJ/mol)
- O=C(CCl)OCBr + ClCl = O=C(CCl)OC(Cl)Br + Cl: chlorination of a saturated carbon; -104; -102
- O=C(CCl)OCBr + Cl = O=C(CCl)OCCl + Br: exchange of bromine for chlorine; 6; 6
- O=C(CCl)OCBr + C = CCCl + O=COCBr: exchange of groups with methane; 23; 15
- O=C(CCl)OCBr + N = NCOC(=O)CCl + Br: exchange of bromine for amino; -14; -13
- O=C(CCl)OCBr + O = O=C(CO)OCBr + Cl: exchange of chlorine for hydroxyl; 3; 5
- O=C(CCl)OCBr + ClCl = O=C(OCBr)C(Cl)Cl + Cl: chlorination of a saturated carbon; -98; -94
- O=C(CCl)OCBr + O = O=C(O)CCl + OCBr: hydrolysis of the C(=O)-O bond; 1; -6
- O=C(CCl)OCBr + C = CC(=O)OCBr + CCl: exchange of groups with methane; -1; -10
- COc1csnc1C#N + O[N+](=O)[O-] = COc1c(C#N)nsc1[N+](=O)[O-] + O: nitration of the aromatic ring with nitric acid; -72; -68
- COc1csnc1C#N + O = COc1csnc1C(N)=O: addition of water to the C≡N bond; -87; -40
- COc1csnc1C#N + ClCl = COc1c(C#N)nsc1Cl + Cl: chlorination of the aromatic ring; -89; -89
- COc1csnc1C#N + C = C#N + COc1csnc1C: exchange of groups with methane; 10; 7
- COc1csnc1C#N + ClCl = N#Cc1nscc1OCCl + Cl: chlorination of a saturated carbon; -121; -118
- CSC(Cl)CO + ClCl = CSC(Cl)(Cl)CO + Cl: chlorination of a saturated carbon; -107; -105
- CSC(Cl)CO + ClCl = CSC(Cl)C(O)Cl + Cl: chlorination of a saturated carbon; -130; -127
- CSC(Cl)CO + O = CSC(O)CO + Cl: exchange of chlorine for hydroxyl; 10; 12
- CSC(Cl)CO = CSC(Cl)C=O + [H][H]: loss of hydrogen from the alcohol; 89; 51
- CSC(Cl)CO + OO = CS(=O)C(Cl)CO + O: oxidation of the sulfur atom with hydrogen peroxide; -219; -211
- CSC(Cl)CO + C = CO + CSC(C)Cl: exchange of groups with methane; 25; 15
- CSC(Cl)CO + C = CCO + CSCCl: exchange of groups with methane; 26; 16
- CSC(Cl)CO = C=C(Cl)SC + O: loss of water; 41; -7
- Clc1cn[nH]n1 + O[N+](=O)[O-] = O=[N+]([O-])c1n[nH]nc1Cl + O: nitration of the aromatic ring with nitric acid; -82; -77
- Clc1cn[nH]n1 + ClCl = Clc1n[nH]nc1Cl + Cl: chlorination of the aromatic ring; -105; -101
- NNc1nnc(Br)o1 + Cl = NNc1nnc(Cl)o1 + Br: exchange of bromine for chlorine; 3; 3
- N#CCCC[N+](=O)[O-] + C = CCCC#N + C[N+](=O)[O-]: exchange of groups with methane; 12; 1
- N#CCCC[N+](=O)[O-] + C = CCC#N + CC[N+](=O)[O-]: exchange of groups with methane; 5; -5
- N#CCCC[N+](=O)[O-] + O = NC(=O)CCC[N+](=O)[O-]: addition of water to the C≡N bond; -83; -34
- N#CCCC[N+](=O)[O-] + ClCl = N#CCC(Cl)C[N+](=O)[O-] + Cl: chlorination of a saturated carbon; -112; -109
- N#CCCC[N+](=O)[O-] + 3 [H][H] = N#CCCCN + 2 O: reduction of the nitro group with hydrogen; -439; -425
- N#CCCC[N+](=O)[O-] + ClCl = N#CC(Cl)CC[N+](=O)[O-] + Cl: chlorination of a saturated carbon; -99; -96
- C=CCC1CCO1 + C=CC=C = C1=CCC(CC2CCO2)CC1: Diels-Alder reaction with 1,3-butadiene; -165; -103
- C=CCC1CCO1 + Cl = ClCCCC1CCO1: addition of hydrogen chloride to the C=C bond; -64; -20
- C=CCC1CCO1 + Br = CC(Br)CC1CCO1: addition of hydrogen bromide to the C=C bond; -84; -38
- C=CCC1CCO1 + O = OCCCC1CCO1: addition of water to the C=C bond; -45; 5
- C=CCC1CCO1 + C = C=C + CCC1CCO1: exchange of groups with methane; 21; 17
- C=CCC1CCO1 + Br = BrCCCC1CCO1: addition of hydrogen bromide to the C=C bond; -73; -28
- C=CCC1CCO1 + BrBr = BrCC(Br)CC1CCO1: addition of bromine to the C=C bond; -123; -75
- C=CCC1CCO1 + Cl = CC(Cl)CC1CCO1: addition of hydrogen chloride to the C=C bond; -76; -31
- C=C(C)C(=O)CC=O + O = C=C(C)C(=O)CC(O)O: hydration of the carbonyl group; -41; 11
- C=C(C)C(=O)CC=O + CN = C=C(C)C(=O)CC=NC + O: imine formation with methylamine; -24; -18
- C=C(C)C(=O)CC=O + CO = C=C(C)C(O)(CC=O)OC: addition of methanol to the carbonyl group; -39; 18
- C=C(C)C(=O)CC=O + ClCl = C=C(CCl)C(=O)CC=O + Cl: chlorination of a saturated carbon; -110; -107
- C=C(C)C(=O)CC=O + ClCl = C=C(C)C(=O)C(Cl)C=O + Cl: chlorination of a saturated carbon; -102; -100
- C=C(C)C(=O)CC=O + C = C=CC + CC(=O)CC=O: exchange of groups with methane; 28; 18
- C=C(C)C(=O)CC=O + O = CC(C)(O)C(=O)CC=O: addition of water to the C=C bond; -53; -3
- C=C(C)C(=O)CC=O + C#N = C=C(C)C(=O)CC(O)C#N: addition of hydrogen cyanide to the carbonyl group; -67; -17